**Geometry and vibrations (computed, gas phase, Å, at the energy minimum)**

CS(=O)(=O)/C(=C\OB(OC(N)=O)c1nc[nH]n1)c1nc[nH]n1, C8H10BN7O5S:

32
CS(=O)(=O)/C(=C\OB(OC(N)=O)c1nc[nH]n1)c1nc[nH]n1 C8H10BN7O5S
C 0.5644 -2.8854 -1.0212
S 0.8163 -1.3144 -0.2674
O 1.1281 -0.3870 -1.3216
O 1.7429 -1.4717 0.8159
C -0.7638 -0.8750 0.3818
C -1.3941 0.2767 0.0625
O -0.9689 1.2296 -0.7668
B 0.2818 1.8046 -0.7181
O 1.0322 1.8609 0.4268
C 0.5155 1.7622 1.6870
N 1.3764 1.1114 2.5015
O -0.5386 2.2506 2.0081
C 0.7778 2.5630 -1.9788
N 1.9165 3.3295 -2.0146
C 1.9446 3.7655 -3.2515
N 0.8815 3.2936 -3.9306
N 0.1216 2.5226 -3.1350
C -1.4154 -1.7724 1.3397
N -2.6192 -1.4683 1.9131
C -2.8432 -2.5037 2.6896
N -1.8367 -3.3846 2.5895
N -0.9030 -2.9323 1.7231
H -0.1919 -2.7797 -1.7937
H 0.2778 -3.6019 -0.2592
H 1.5272 -3.1384 -1.4607
H -2.3689 0.4629 0.4937
H 1.0136 0.8748 3.4060
H 2.0207 0.4673 2.0738
H 2.6886 4.4056 -3.6923
H 0.6169 3.4444 -4.8868
H -3.6990 -2.6512 3.3244
H -1.7017 -4.2594 3.0618

Frequencies (harmonic, cm-1): 30, 33, 39, 45, 66, 70, 85, 105, 114, 128, 138, 173, 185, 206, 230, 250, 270, 282, 326, 345, 356, 360, 449, 469, 495, 512, 518, 532, 533, 552, 566, 572, 626, 664, 671, 684, 712, 763, 768, 797, 819, 867, 879, 912, 927, 970, 986, 986, 990, 998, 998, 1048, 1106, 1108, 1120, 1152, 1159, 1163, 1175, 1271, 1303, 1306, 1313, 1338, 1344, 1348, 1356, 1384, 1409, 1454, 1470, 1472, 1485, 1496, 1506, 1532, 1546, 1640, 1656, 1812, 3063, 3166, 3194, 3201, 3268, 3272, 3584, 3673, 3680, 3720
Zero-point energy: 140.6 kcal/mol
Entropy at 298.15 K (vibrations below 60 cm^-1 counted as 60): 622.9 J/(mol K)
Rotational constants (GHz): 0.533, 0.177, 0.164

CS(=O)(=O)/C(=C/c1ccc(B(O)O)cc1)n1ncnn1, C10H11BN4O4S:

31
CS(=O)(=O)/C(=C/c1ccc(B(O)O)cc1)n1ncnn1 C10H11BN4O4S
C 1.0815 4.5150 -0.0298
S 0.9065 3.4538 -1.4252
O 2.2090 3.1731 -1.9484
O -0.1319 3.9715 -2.2598
C 0.3008 1.9339 -0.7281
C 1.0698 0.8403 -0.7076
C 0.7299 -0.4961 -0.2206
C -0.2228 -0.7346 0.7770
C -0.4791 -2.0300 1.1972
C 0.1861 -3.1279 0.6355
B -0.1507 -4.5768 1.1310
O -0.9823 -4.7050 2.1983
O 0.3360 -5.7147 0.5557
C 1.1448 -2.8736 -0.3492
C 1.4258 -1.5796 -0.7636
N -1.0620 1.9496 -0.3465
N -2.0124 1.3005 -1.0077
C -3.0790 1.6163 -0.2924
N -2.7931 2.4235 0.7541
N -1.5050 2.6304 0.7067
H 0.1228 4.5963 0.4740
H 1.8434 4.1059 0.6269
H 1.3928 5.4767 -0.4325
H 2.0560 0.9705 -1.1376
H -0.7420 0.0884 1.2472
H -1.2078 -2.2030 1.9768
H -1.1422 -5.6248 2.4198
H 0.8892 -5.5622 -0.2095
H 1.7031 -3.6860 -0.7992
H 2.1811 -1.4011 -1.5176
H -4.0684 1.2698 -0.5248

Frequencies (harmonic, cm-1): 21, 31, 36, 50, 52, 74, 96, 110, 144, 175, 192, 201, 244, 258, 288, 319, 342, 353, 385, 402, 435, 465, 496, 510, 516, 554, 584, 625, 632, 663, 668, 695, 709, 730, 756, 776, 838, 849, 867, 897, 945, 963, 980, 984, 994, 1001, 1007, 1017, 1028, 1040, 1042, 1126, 1142, 1150, 1185, 1198, 1216, 1241, 1259, 1284, 1310, 1316, 1350, 1357, 1388, 1390, 1413, 1438, 1453, 1456, 1465, 1483, 1552, 1600, 1658, 1696, 3061, 3156, 3168, 3176, 3183, 3187, 3192, 3207, 3297, 3860, 3898
Zero-point energy: 140.9 kcal/mol
Entropy at 298.15 K (vibrations below 60 cm^-1 counted as 60): 586.7 J/(mol K)
Rotational constants (GHz): 0.655, 0.157, 0.135

CS(=O)(=O)/C(=N/C1CCC1)SC1(C#N)CC1, C10H14N2O2S2:

30
CS(=O)(=O)/C(=N/C1CCC1)SC1(C#N)CC1 C10H14N2O2S2
C 1.9644 1.9794 2.3831
S 1.5369 0.2767 2.5163
O 1.0057 0.0266 3.8222
O 2.6291 -0.5149 2.0248
C 0.1881 0.0699 1.3476
N -0.0305 0.9984 0.5256
C -1.0768 0.9094 -0.4623
C -0.6103 0.8583 -1.9352
C -1.7948 1.7876 -2.2784
C -1.8117 2.2212 -0.7961
S -0.5785 -1.5332 1.5698
C -0.2375 -2.2861 -0.0180
C -1.3267 -2.3058 -0.9605
N -2.1939 -2.3193 -1.7281
C 1.1717 -2.2297 -0.5774
C 0.6675 -3.5088 -0.0068
H 1.1012 2.5829 2.6441
H 2.7666 2.1162 3.1051
H 2.3022 2.1878 1.3743
H -1.7838 0.1062 -0.2434
H -0.5596 -0.1173 -2.4106
H 0.3418 1.3780 -2.0351
H -2.6807 1.2113 -2.5366
H -1.6324 2.5560 -3.0284
H -2.7683 2.3960 -0.3106
H -1.1486 3.0678 -0.6243
H 1.8860 -1.6647 0.0039
H 1.2457 -2.1407 -1.6505
H 0.3948 -4.3068 -0.6798
H 1.0321 -3.8025 0.9651

Frequencies (harmonic, cm-1): 28, 49, 70, 81, 86, 110, 120, 130, 176, 190, 199, 217, 227, 259, 271, 292, 327, 346, 419, 471, 489, 511, 531, 562, 566, 613, 629, 649, 760, 782, 790, 798, 862, 895, 917, 937, 944, 958, 963, 976, 985, 988, 992, 1058, 1079, 1112, 1116, 1170, 1181, 1206, 1207, 1220, 1252, 1256, 1269, 1276, 1290, 1297, 1352, 1369, 1384, 1450, 1458, 1470, 1478, 1492, 1500, 1516, 1664, 2280, 3055, 3070, 3070, 3074, 3081, 3132, 3140, 3146, 3149, 3156, 3175, 3198, 3246, 3259
Zero-point energy: 146.6 kcal/mol
Entropy at 298.15 K (vibrations below 60 cm^-1 counted as 60): 552.5 J/(mol K)
Rotational constants (GHz): 0.573, 0.386, 0.273

CS(=O)(=O)/C(=N\C1CCC1)SC1(C#N)CC1, C10H14N2O2S2:

30
CS(=O)(=O)/C(=N\C1CCC1)SC1(C#N)CC1 C10H14N2O2S2
C 0.0847 1.5917 3.0199
S 0.3368 -0.1196 2.6709
O -0.8919 -0.8242 2.8772
O 1.5415 -0.5401 3.3227
C 0.7035 -0.0987 0.8883
N -0.1233 -0.0527 -0.0590
C -1.5590 -0.0090 0.1061
C -2.3529 0.5511 -1.0870
C -3.3966 -0.5627 -0.8446
C -2.3038 -1.3470 -0.0839
S 2.4567 -0.1095 0.6399
C 2.4697 0.1269 -1.1202
C 2.0150 1.4146 -1.5795
N 1.6576 2.4518 -1.9492
C 2.2369 -1.0635 -2.0197
C 3.6203 -0.5275 -1.8621
H -0.7727 1.9498 2.4566
H 0.9892 2.1343 2.7586
H -0.1047 1.6505 4.0900
H -1.8699 0.4551 1.0421
H -1.7953 0.3797 -2.0062
H -2.6720 1.5895 -1.0425
H -4.1895 -0.2338 -0.1756
H -3.8398 -1.0355 -1.7164
H -2.5630 -1.8917 0.8193
H -1.7401 -1.9903 -0.7587
H 1.9826 -1.9831 -1.5166
H 1.7118 -0.8660 -2.9411
H 4.3205 -1.0840 -1.2584
H 4.0476 0.0439 -2.6709

Frequencies (harmonic, cm-1): 23, 36, 50, 59, 74, 108, 118, 138, 168, 179, 196, 210, 226, 256, 268, 310, 327, 365, 410, 428, 451, 503, 530, 558, 576, 592, 613, 663, 771, 777, 780, 792, 862, 904, 918, 933, 935, 957, 966, 971, 975, 979, 995, 1056, 1073, 1098, 1115, 1159, 1183, 1198, 1204, 1228, 1243, 1250, 1256, 1275, 1282, 1300, 1349, 1378, 1398, 1454, 1460, 1468, 1480, 1492, 1500, 1517, 1660, 2285, 3056, 3067, 3071, 3075, 3077, 3129, 3139, 3148, 3157, 3160, 3164, 3174, 3250, 3261
Zero-point energy: 146.2 kcal/mol
Entropy at 298.15 K (vibrations below 60 cm^-1 counted as 60): 559.9 J/(mol K)
Rotational constants (GHz): 0.501, 0.392, 0.272

CS(=O)(=O)/C(=N/CN[C@H]1C[C@@H]2CC[C@@H]21)c1ccccc1, C15H20N2O2S:

40
CS(=O)(=O)/C(=N/CN[C@H]1C[C@@H]2CC[C@@H]21)c1ccccc1 C15H20N2O2S
C -3.1727 -0.8529 1.3574
S -2.5495 -1.3879 -0.2015
O -1.7335 -2.5502 0.0145
O -3.6328 -1.4469 -1.1380
C -1.4584 -0.0532 -0.7278
N -1.3921 0.9462 0.0481
C -0.4714 2.0542 -0.2535
N 0.3633 2.3860 0.8684
C 1.2276 1.3084 1.2962
C 2.2461 1.6721 2.3948
C 1.9285 0.3523 3.1115
C 2.5411 -0.9160 2.4584
C 1.1799 -1.2385 1.7845
C 0.6772 0.1523 2.1956
C -0.8044 -0.2823 -2.0403
C -1.0503 0.6079 -3.0879
C -0.4490 0.4122 -4.3236
C 0.4032 -0.6703 -4.5184
C 0.6437 -1.5619 -3.4793
C 0.0356 -1.3787 -2.2427
H -2.3493 -0.7481 2.0557
H -3.7094 0.0812 1.2349
H -3.8429 -1.6544 1.6622
H 0.1752 1.8228 -1.1020
H -1.0878 2.9167 -0.5056
H -0.1972 2.7183 1.6434
H 1.7053 0.9036 0.3995
H 3.2747 1.8605 2.0882
H 1.8831 2.5285 2.9658
H 1.8803 0.3527 4.1969
H 3.3438 -0.6867 1.7572
H 2.8984 -1.6704 3.1550
H 0.6518 -2.0401 2.2977
H 1.1858 -1.4571 0.7162
H -0.3470 0.2884 2.5358
H -1.7224 1.4412 -2.9339
H -0.6478 1.0998 -5.1332
H 0.8726 -0.8213 -5.4799
H 1.3004 -2.4065 -3.6306
H 0.2004 -2.0822 -1.4398

Frequencies (harmonic, cm-1): 5, 32, 36, 48, 57, 72, 92, 111, 146, 177, 209, 221, 236, 254, 270, 305, 318, 335, 340, 374, 407, 432, 443, 467, 520, 551, 594, 620, 631, 676, 701, 709, 728, 754, 761, 788, 806, 823, 838, 864, 896, 917, 922, 949, 959, 962, 972, 985, 993, 994, 1005, 1012, 1018, 1027, 1048, 1055, 1071, 1093, 1103, 1144, 1162, 1175, 1177, 1193, 1203, 1205, 1216, 1232, 1244, 1248, 1260, 1268, 1284, 1294, 1315, 1316, 1328, 1349, 1356, 1367, 1376, 1408, 1449, 1456, 1476, 1478, 1484, 1490, 1496, 1512, 1527, 1624, 1647, 1689, 3033, 3042, 3045, 3053, 3059, 3069, 3098, 3102, 3104, 3108, 3112, 3129, 3174, 3182, 3190, 3198, 3200, 3209, 3217, 3521
Zero-point energy: 208.8 kcal/mol
Entropy at 298.15 K (vibrations below 60 cm^-1 counted as 60): 593.3 J/(mol K)
Rotational constants (GHz): 0.413, 0.246, 0.206